Reaction enthalpies from bond strengths, calculated (isolated molecules, 298.15 K, bond dissociation enthalpies in kcal/mol, ±0.5 kcal/mol):

CC(=O)C(O)(O)CBr + ClCl -> O=C(CCl)C(O)(O)CBr + Cl
Broken: C-H in CC(=O)C(O)(O)CBr 96.8, Cl-Cl in ClCl 57.8
Formed: C-Cl in O=C(CCl)C(O)(O)CBr 74.4, H-Cl in Cl 103.0
ΔH = 154.6 - 177.4 = -22.8 kcal/mol